## Enthalpies of isomers, calculated (gas phase, 298.15 K)

### C13H15NO2 (±1.1 kJ/mol)

{"isomer": "CC(=O)O/C(=C/c1ccc(N)cc1)C1CC1", "relative_enthalpy_kj_per_mol": 3}
{"isomer": "CC(=O)O/C(=C\\c1ccc(N)cc1)C1CC1", "relative_enthalpy_kj_per_mol": 0}

### C17H25NO (±1.2 kJ/mol)

{"isomer": "CC(C)[C@@H]1CCCCC[C@@H]1NC(=O)c1ccccc1", "relative_enthalpy_kj_per_mol": 4}
{"isomer": "CC(C)[C@@H]1CCCCC[C@H]1NC(=O)c1ccccc1", "relative_enthalpy_kj_per_mol": 0}

### C7H13NO (±0.8 kJ/mol)

{"isomer": "C=C[C@@H](CO)N/C=C\\C", "relative_enthalpy_kj_per_mol": 1}
{"isomer": "C=C[C@@H](CO)N/C=C/C", "relative_enthalpy_kj_per_mol": 0}

### C6H11NO2S (±0.8 kJ/mol)

{"isomer": "CN(/C=C\\C=O)C[S@@](C)=O", "relative_enthalpy_kj_per_mol": 13}
{"isomer": "CN(/C=C/C=O)C[S@@](C)=O", "relative_enthalpy_kj_per_mol": 0}

### C11H18 (±0.9 kJ/mol)

{"isomer": "C1CC1[C@@H]1CC[C@@H](C2CC2)C1", "relative_enthalpy_kj_per_mol": 0}
{"isomer": "C1CC1[C@@H]1CC[C@H](C2CC2)C1", "relative_enthalpy_kj_per_mol": 0}

### C8H10N2 (±1.9 kJ/mol)

{"isomer": "C#Cc1c[nH]c(C(C)C)n1", "relative_enthalpy_kj_per_mol": 94}
{"isomer": "C=Cc1nc(C2CC2)c[nH]1", "relative_enthalpy_kj_per_mol": 68}
{"isomer": "C=Cc1c[nH]c(C2CC2)n1", "relative_enthalpy_kj_per_mol": 66}
{"isomer": "C=Cc1cccc(CN)n1", "relative_enthalpy_kj_per_mol": 8}
{"isomer": "Nc1cccc(C2CC2)n1", "relative_enthalpy_kj_per_mol": 0}

### C13H16O2S (±3 kJ/mol)

{"isomer": "C=C(CO/C=C/SC)c1ccc(OC)cc1", "relative_enthalpy_kj_per_mol": 238}
{"isomer": "C=C(CO/C=C\\c1ccc(OC)cc1)SC", "relative_enthalpy_kj_per_mol": 236}
{"isomer": "C=C[C@@H](S/C=C\\CO)c1ccc(OC)cc1", "relative_enthalpy_kj_per_mol": 223}
{"isomer": "CS(=O)(=O)c1cccc(/C=C/CC2CC2)c1", "relative_enthalpy_kj_per_mol": 194}
{"isomer": "S=C(CC1CCC1)OCOc1ccccc1", "relative_enthalpy_kj_per_mol": 184}
{"isomer": "Cc1ccc(/C=C/[C@@H]2C[C@H]2S(C)(=O)=O)cc1", "relative_enthalpy_kj_per_mol": 167}
{"isomer": "C=C[C@@H](OC(=O)CC1CCC1)c1cccs1", "relative_enthalpy_kj_per_mol": 164}
{"isomer": "C=CCCSC(=O)Cc1ccc(OC)cc1", "relative_enthalpy_kj_per_mol": 119}
{"isomer": "C=C(C)CSC(=O)Cc1ccc(OC)cc1", "relative_enthalpy_kj_per_mol": 106}
{"isomer": "CS(=O)(=O)C1=CCC[C@@H]1Cc1ccccc1", "relative_enthalpy_kj_per_mol": 96}
{"isomer": "C=C[C@@H](OC(=O)CSC)c1ccc(C)cc1", "relative_enthalpy_kj_per_mol": 71}
{"isomer": "CC(=O)CCSC(=O)Cc1ccc(C)cc1", "relative_enthalpy_kj_per_mol": 0}

### C12H12N4S (±3 kJ/mol)

{"isomer": "C(#CN1CCCSC1)c1cncc2cn[nH]c12", "relative_enthalpy_kj_per_mol": 254}
{"isomer": "C=CNCc1sncc1/N=N/c1ccccc1", "relative_enthalpy_kj_per_mol": 232}
{"isomer": "C[C@@H](Cc1c[nH]c2ccccc12)c1nnsn1", "relative_enthalpy_kj_per_mol": 51}
{"isomer": "Cc1nnc(CCc2cnc3[nH]ccc3c2)s1", "relative_enthalpy_kj_per_mol": 33}
{"isomer": "Nc1ccc(NC(=S)Nc2ccncc2)cc1", "relative_enthalpy_kj_per_mol": 0}